Enthalpies of isomers (calculated, gas phase, 298.15 K):

**C12H15NO (±1 kJ/mol)**

isomer: enthalpy above the lowest of these (kJ/mol)
O/N=C(\CCc1ccccc1)C1CC1: 0.0
O/N=C(/CCc1ccccc1)C1CC1: 3.5

**C7H11ClO (±1.7 kJ/mol)**

C#CC[C@H](Cl)CCOC: 223.3
C=C(C)C/C(O)=C/CCl: 96.8
C=C(/C=C/CCO)CCl: 124.1
O=C[C@H]1CCC[C@H](Cl)C1: 0.0
C=CCOC/C=C/CCl: 188.6
CC(=O)C[C@H]1C[C@@H]1CCl: 86.8

**C5H9NO2 (±0.8 kJ/mol)**

C/N=C(\C)CC(=O)O: 0.0
C/N=C(/C)CC(=O)O: 14.4

**C8H13NO2 (±0.9 kJ/mol)**

CC(=O)N[C@H]1C=CCC[C@H]1O: 0.2
CC(=O)N[C@H]1C=CCC[C@@H]1O: 0.0

**C9H11NO2 (±2 kJ/mol)**

CC(=O)C[C@H](O)c1ccncc1: 0.0
C#CCCC(=O)C[C@H](O)CC#N: 173.9

**C9H16N2O2 (±1 kJ/mol)**

C=C[C@H](N/C=C/CCO)NC(C)=O: 4.7
C=C[C@H](N/C=C\CCO)NC(C)=O: 0.0

**C6H12FNO (±1.7 kJ/mol)**

CC(=O)NCC[C@H](C)F: 21.3
CC(=O)NC(C)(C)CF: 25.3
CC(=O)N[C@H](C)CCF: 32.8
CC(=O)NCC(C)(C)F: 0.0

**C10H15F3N2O2 (±3 kJ/mol)**

C[C@H]1C[C@@H](C(=O)NC(N)=O)CC[C@]1(F)C(F)F: 0.0
N#COC[C@H](OC(F)(F)F)[C@@H]1CCCNCC1: 296.3
NC(=O)[C@]1(OC(F)(F)F)C[C@H]2CC[C@H]2CCN1: 164.1
CC(=O)NCNC(=O)[C@H](CC1CC1)C(F)(F)F: 121.1
CO[C@H]1CC[C@@](C#N)(C(F)(F)F)CN1CCO: 239.4